Calculated proton affinities (gas phase, 298.15 K, from a machine-learned potential, ±2 kJ/mol)

SC1CCCC1C1CC1:

{"ion_formed": "[SH2+]C1CCCC1C1CC1", "atom": "S", "proton_affinity_kj_per_mol": 826}

SC1CCCC1Cl:

{"ion_formed": "[SH2+]C1CCCC1Cl", "atom": "S", "proton_affinity_kj_per_mol": 804}

SC1CCCC1S:

{"ion_formed": "SC1CCCC1[SH2+]", "atom": "S", "proton_affinity_kj_per_mol": 820}

C#CC1CCCCC1O:

{"ion_formed": "C#CC1CCCCC1[OH2+]", "atom": "O", "proton_affinity_kj_per_mol": 815}

C#CC1CCCCC1S:

{"ion_formed": "C#CC1CCCCC1[SH2+]", "atom": "S", "proton_affinity_kj_per_mol": 825}